## Calculated enthalpies of homolysis of OB(O)c1cc[nH]n1 (isolated molecules, 298.15 K, ±0.02 eV)

| bond | radicals formed | enthalpy of homolysis (eV) |
| --- | --- | --- |
| B-O | hydroxyl radical ([OH]) + O[B]c1cc[nH]n1 | 6.579 |
| C-B | O[B]O + [c]1cc[nH]n1 | 5.479 |
| O-H | [O]B(O)c1cc[nH]n1 + hydrogen atom ([H]) | 5.089 |
| C-H | OB(O)c1[c]c[nH]n1 + hydrogen atom ([H]) | 5.245 |
| C-H | OB(O)c1c[c][nH]n1 + hydrogen atom ([H]) | 5.187 |
| N-H | OB(O)C1=N[N]C=C1 + hydrogen atom ([H]) | 4.724 |